Isomers (computed, isolated molecules, 298.15 K):

C11H14N2O2S2 (±1.1 kJ/mol):

| isomer | relative enthalpy (kJ/mol) |
| --- | --- |
| O=C(O[C@@H]1CC[C@@H]2C[C@@H](S)C[C@@H]21)c1csnn1 | 0 |
| O=C(O[C@@H]1CC[C@@H]2C[C@@H](S)C[C@H]21)c1csnn1 | 40 |
| O=C(O[C@@H]1CC[C@H]2C[C@@H](S)C[C@H]21)c1csnn1 | 0 |
| O=C(O[C@@H]1CC[C@@H]2C[C@H](S)C[C@@H]21)c1csnn1 | 4 |

C12H21N3O5S (±4 kJ/mol):

| isomer | relative enthalpy (kJ/mol) |
| --- | --- |
| COC(=O)N(C)CO[C@@H]1C[C@@]2(/C=N\O)[C@H](N)[C@@H](SC)O[C@@H]12 | 167 |
| COC(=O)[C@@H]1CNC[C@@H](S(N)(=O)=O)[C@@H]1NC[C@@H]1C[C@H]1C=O | 0 |
| CC(=O)N[C@@]12CCCC[C@@H]1C[C@@H]([N+](=O)[O-])[C@H](S(N)(=O)=O)C2 | 31 |

C10H9ClO2 (±2 kJ/mol):

| isomer | relative enthalpy (kJ/mol) |
| --- | --- |
| O=C[C@@H](/C=C\O)c1ccc(Cl)cc1 | 63 |
| CC(=O)C(=O)Cc1ccc(Cl)cc1 | 0 |

C7H12N2 (±1.7 kJ/mol):

| isomer | relative enthalpy (kJ/mol) |
| --- | --- |
| CCN1CC[C@@H](C#N)C1 | 0 |
| C#CN1CCC(N)CC1 | 146 |
| C=CCC[C@@](C)(N)C#N | 19 |